Tautomeric equilibria (calculated, gas phase, 298.15 K, ±0.013 to 0.03 eV)

{"tautomer_a": "COCN=C(O)Nc1ccc(Cl)cc1", "tautomer_b": "COCNC(=O)Nc1ccc(Cl)cc1", "delta_h_a_to_b_ev": -0.613, "delta_g_a_to_b_ev": -0.628, "b_at_equilibrium": ">99"}
{"tautomer_a": "COCNC(O)=Nc1ccc(Cl)cc1", "tautomer_b": "COCNC(=O)Nc1ccc(Cl)cc1", "delta_h_a_to_b_ev": -0.602, "delta_g_a_to_b_ev": -0.596, "b_at_equilibrium": ">99"}
{"tautomer_a": "COCNC(=N)O", "tautomer_b": "COCNC(N)=O", "delta_h_a_to_b_ev": -0.679, "delta_g_a_to_b_ev": -0.665, "b_at_equilibrium": ">99"}
{"tautomer_a": "COCN=C(N)O", "tautomer_b": "COCNC(N)=O", "delta_h_a_to_b_ev": -0.613, "delta_g_a_to_b_ev": -0.626, "b_at_equilibrium": ">99"}
{"tautomer_a": "CON=C(O)NB(O)O", "tautomer_b": "CONC(=O)NB(O)O", "delta_h_a_to_b_ev": -0.368, "delta_g_a_to_b_ev": -0.356, "b_at_equilibrium": ">99"}
{"tautomer_a": "CONC(O)=NB(O)O", "tautomer_b": "CONC(=O)NB(O)O", "delta_h_a_to_b_ev": -0.987, "delta_g_a_to_b_ev": -0.977, "b_at_equilibrium": ">99"}
{"tautomer_a": "CONC(O)=NBr", "tautomer_b": "CONC(=O)NBr", "delta_h_a_to_b_ev": -0.346, "delta_g_a_to_b_ev": -0.352, "b_at_equilibrium": ">99"}
{"tautomer_a": "CON=C(O)NBr", "tautomer_b": "CONC(=O)NBr", "delta_h_a_to_b_ev": -0.296, "delta_g_a_to_b_ev": -0.290, "b_at_equilibrium": ">99"}
{"tautomer_a": "CONC(O)=NC(F)(F)F", "tautomer_b": "CONC(=O)NC(F)(F)F", "delta_h_a_to_b_ev": -0.515, "delta_g_a_to_b_ev": -0.526, "b_at_equilibrium": ">99"}
{"tautomer_a": "CON=C(O)NC(F)(F)F", "tautomer_b": "CONC(=O)NC(F)(F)F", "delta_h_a_to_b_ev": -0.363, "delta_g_a_to_b_ev": -0.356, "b_at_equilibrium": ">99"}
{"tautomer_a": "CONC(=N)O", "tautomer_b": "CONC(N)=O", "delta_h_a_to_b_ev": -0.666, "delta_g_a_to_b_ev": -0.666, "b_at_equilibrium": ">99"}
{"tautomer_a": "CON=C(N)O", "tautomer_b": "CONC(N)=O", "delta_h_a_to_b_ev": -0.384, "delta_g_a_to_b_ev": -0.375, "b_at_equilibrium": ">99"}
{"tautomer_a": "COc1ccc(N=C(O)Nc2ccccc2)cc1", "tautomer_b": "COc1ccc(NC(=O)Nc2ccccc2)cc1", "delta_h_a_to_b_ev": -0.565, "delta_g_a_to_b_ev": -0.575, "b_at_equilibrium": ">99"}
{"tautomer_a": "COc1ccc(NC(O)=Nc2ccccc2)cc1", "tautomer_b": "COc1ccc(NC(=O)Nc2ccccc2)cc1", "delta_h_a_to_b_ev": -0.571, "delta_g_a_to_b_ev": -0.570, "b_at_equilibrium": ">99"}
{"tautomer_a": "CP(C)N=C(O)NCO", "tautomer_b": "CP(C)NC(=O)NCO", "delta_h_a_to_b_ev": -0.562, "delta_g_a_to_b_ev": -0.577, "b_at_equilibrium": ">99"}
{"tautomer_a": "CP(C)NC(O)=NCO", "tautomer_b": "CP(C)NC(=O)NCO", "delta_h_a_to_b_ev": -0.730, "delta_g_a_to_b_ev": -0.750, "b_at_equilibrium": ">99"}